A distorted molecule: calculated positions (Å) and forces (eV/Å, ±0.009); atoms in the order of the SMILES, hydrogens last

**C=CCCC(=O)O[C@@H](C=C)[S@@](C)=O**

Energy above the relaxed shape: 0.673 eV

atom x y z Fx Fy Fz
C1 1.022 1.640 2.390 0.264 4.136 -2.592
C2 0.923 0.511 2.963 -1.806 -3.828 2.413
C3 -0.367 -0.335 2.946 1.207 0.380 1.624
C4 -0.068 -1.641 2.245 -3.816 -0.436 -0.761
C5 0.289 -1.447 0.827 1.186 0.647 -1.915
O6 1.297 -1.839 0.280 -0.705 -0.063 0.572
O7 -0.620 -0.664 0.121 -0.059 -0.856 1.670
C8 -0.293 -0.383 -1.205 0.176 -0.179 -1.125
C9 -1.556 -0.093 -1.949 0.133 0.877 2.000
C10 -1.896 -0.695 -3.050 -1.816 -0.347 -1.991
S11 0.756 1.124 -1.131 2.585 -2.063 -0.849
C12 1.207 1.134 -2.902 -1.631 -2.169 0.767
O13 -0.081 2.259 -0.896 -2.000 2.346 0.505
H14 1.931 2.247 2.382 -0.219 -0.306 0.158
H15 0.203 2.056 1.779 0.392 -0.248 0.408
H16 1.696 0.082 3.574 0.499 -0.033 0.009
H17 -0.722 -0.580 3.991 0.592 0.329 -0.960
H18 -1.157 0.232 2.500 -0.411 0.111 -0.551
H19 0.649 -2.231 2.724 1.235 -0.690 0.628
H20 -1.052 -2.242 2.238 1.377 0.640 0.000
H21 0.310 -1.201 -1.652 -0.326 0.510 0.199
H22 -2.206 0.647 -1.476 0.244 -0.165 -0.175
H23 -2.865 -0.489 -3.574 1.118 -0.123 0.625
H24 -1.269 -1.434 -3.494 0.360 -0.456 -0.287
H25 0.276 1.089 -3.473 0.136 0.306 -0.012
H26 1.753 2.000 -3.077 1.015 1.437 -0.352
H27 1.753 0.210 -3.098 0.269 0.243 -0.007

Bond to hydrogen, length, relaxed length, force on H away from its neighbour:
C1–H14 1.093 1.080 -0.353
C1–H15 1.103 1.083 -0.610
C2–H16 1.075 1.085 0.377
C3–H17 1.131 1.091 -1.145
C3–H18 1.070 1.089 0.592
C4–H19 1.045 1.088 1.525
C4–H20 1.153 1.091 -1.509
C8–H21 1.110 1.090 -0.633
C9–H22 1.093 1.082 -0.333
C10–H23 1.121 1.080 -1.282
C10–H24 1.066 1.083 0.647
C12–H25 1.093 1.089 -0.122
C12–H26 1.039 1.087 1.791
C12–H27 1.091 1.089 -0.070